Electron affinities of radicals, computed (isolated molecules, 298.15 K, machine-learned potential, ±2 kJ/mol)

{"radical": "[C]#CC(C)(C)CN", "anion": "[C-]#CC(C)(C)CN", "electron_affinity_kj_per_mol": 299}
{"radical": "C#CC(C)(C)C[NH]", "anion": "C#CC(C)(C)C[NH-]", "electron_affinity_kj_per_mol": 105}
{"radical": "CC([NH])(C#N)c1ccc(Cl)cc1", "anion": "CC([NH-])(C#N)c1ccc(Cl)cc1", "electron_affinity_kj_per_mol": 203}
{"radical": "O=C([N]c1cccnc1[N+](=O)[O-])C12CCCNCC1CCC2", "anion": "O=C([N-]c1cccnc1[N+](=O)[O-])C12CCCNCC1CCC2", "electron_affinity_kj_per_mol": 345}